# Computed geometry (gas phase, Å, at the energy minimum)

27
C10H12N4S
H 2.2518 -0.1104 1.8849
H -2.8597 1.2596 1.8530
H -0.1768 -3.0910 -0.4647
H 1.2412 -1.8319 0.9319
H 1.1292 0.8759 -1.4556
N 1.6239 2.5562 0.5427
C -0.1638 1.6540 1.6738
C 0.2100 -0.2453 -3.0310
C -2.2362 0.9356 2.6892
H -0.9635 -3.4042 -2.7745
H -0.6939 -0.2451 1.8650
N -0.8723 0.6559 2.2836
C 1.8302 0.1400 0.9101
H -0.7294 -1.5721 -4.4340
C 0.6704 -0.0629 -1.7284
C -0.0639 -2.2933 -1.1885
H -2.6575 0.0355 3.1279
C -0.3785 -1.4392 -3.4213
H -2.2391 1.7260 3.4354
N -0.5653 2.9109 1.6596
C -0.5097 -2.4657 -2.4886
C 1.1069 1.4495 1.0255
H 2.6575 0.2679 0.2068
H 0.3220 0.5608 -3.7423
C 0.5338 -1.0906 -0.7950
S 0.5934 3.7763 0.8899
N 0.9394 -0.9523 0.5448
SMILES: CNc1nsnc1CNc1ccccc1

40
C11H18ClFN5O2PS
H 1.5215 0.9227 -3.2547
C 0.2599 -0.5982 -1.1125
H 1.9260 2.4807 -2.5046
C -0.8937 -1.1316 -0.2931
H -1.0915 1.1591 -3.0090
H 2.5413 2.2200 3.2244
N 0.7285 -2.3933 -4.1436
H -1.9358 1.6237 -1.5036
H 1.1339 -3.2464 -4.4768
N 0.1930 3.1698 2.2614
H -1.8499 -0.8129 -0.7113
H -1.5713 -3.2921 -0.5573
C 0.9218 -2.1011 -2.8313
C -1.3343 -2.3330 1.4186
C 1.8835 1.6850 3.9039
C -0.8573 -0.8887 1.2487
N 0.8178 1.0616 3.1382
Cl -0.6933 -3.2653 2.7693
N -1.9137 2.3624 1.2026
F -2.7044 -2.3591 1.4996
H 0.1765 -0.7930 1.5794
N -1.6772 0.1000 1.9030
C 1.7630 1.4203 -2.3157
H 2.4505 0.9058 4.4050
H -0.9231 2.7938 -2.3319
C -1.0235 1.7365 -2.0876
H 0.3231 0.3224 3.6151
H 2.6868 1.0047 -1.9145
H 0.1209 -3.0681 -0.0278
H -2.6445 0.0246 1.6186
S -1.0526 3.7516 1.3615
O 1.7229 -2.6462 -2.1109
C -0.8863 -2.6595 -0.0009
O 0.1065 -1.0862 -2.4643
H 1.5070 2.3979 4.6405
C -1.2404 1.4230 1.8167
C -0.0290 1.8902 2.4430
H 1.1952 -1.0020 -0.7185
P 0.4243 1.2494 -1.0742
H -0.0823 -2.0287 -4.6054
SMILES: CNc1nsnc1N[C@@H]1[C@@H]([C@@H](OC(N)=O)P(C)C)C[C@@]1(F)Cl

40
C11H18ClFN5O2PS
O 1.4724 1.2022 -0.9035
H 0.7849 3.7569 1.1837
H -0.6348 -0.5388 -0.9202
H -2.6620 1.1266 -0.1637
Cl -3.2803 -1.1727 -1.8460
N -0.4761 -2.3341 0.1194
H 3.1141 -0.5683 1.0804
C -1.8898 3.1588 2.1206
N 3.0417 0.1008 0.3342
H 1.8679 2.9228 2.3176
O 1.0488 0.5091 1.2215
C 1.8208 0.6475 0.1116
H -1.9829 4.0230 2.7780
C -2.6107 -1.0445 -0.2166
H -0.4448 -2.0631 -2.5441
S 3.1289 -3.2085 -0.3501
C -2.6820 0.2861 0.5266
C 0.8922 3.3924 2.2063
C -0.2634 1.0955 1.1536
N 0.5279 -1.8090 -2.6230
H -0.6649 -2.7423 1.0229
H -1.8021 3.5118 1.0915
N 1.7491 -3.0309 0.5274
C 1.0684 -1.7819 -3.9692
H -0.3211 1.6917 0.2401
C -1.2710 -0.0292 1.0971
C 1.3142 -2.3087 -1.6226
H 0.3118 -1.3765 -4.6346
C 0.8400 -2.5317 -0.2710
H -1.3365 -0.5522 2.0527
C -1.0874 -1.0487 -0.0700
H 0.8429 4.2363 2.8936
H -2.7983 2.5679 2.2242
H 3.5823 -0.0863 -0.4912
P -0.4195 2.1886 2.6513
H -3.5123 0.3772 1.2198
F -3.1585 -2.0404 0.5445
H 1.3713 -2.7720 -4.3152
H 1.9397 -1.1326 -3.9900
N 2.5790 -2.6228 -1.7873
SMILES: CNc1nsnc1N[C@@H]1[C@@H]([C@H](OC(N)=O)P(C)C)C[C@@]1(F)Cl

43
C11H24N4O2SSi
H 0.4861 -2.1517 1.9642
H 1.6290 -1.0496 -1.6910
H 1.8232 2.4804 2.6773
H 3.0422 1.2098 2.7591
H 1.2239 3.0844 0.5901
C 1.1216 -1.4385 2.4905
N -0.0866 1.6022 -1.1246
H -1.1568 0.8367 3.0212
O -0.1255 -1.2687 -0.6236
H -4.8869 -1.3877 -0.4255
H 1.7353 1.2567 3.9376
H -1.5493 2.5205 -2.2714
H 1.8449 3.5829 -0.9810
C -0.4803 2.6121 -2.0939
H 0.8445 -1.4619 3.5459
C 1.3320 1.4866 -0.8655
C 1.9795 1.4232 2.8866
H -4.3789 -3.0409 -0.0096
H -0.3008 3.6102 -1.6981
N 0.2260 -3.3706 -1.6129
H -4.6344 -2.5921 -1.6954
C -4.2764 -2.2309 -0.7348
S -0.7748 -4.5707 -2.1446
C 1.8492 2.7779 -0.2456
H -2.5762 -1.1078 -0.2020
C 1.3049 -1.0478 -0.6520
H -1.5092 0.1108 1.4500
O 2.1014 1.2208 -2.0567
H 2.8728 2.6431 0.0979
C -0.8615 0.8165 1.9701
H 1.7851 -1.8788 -0.1370
H -0.4463 0.6995 -1.4019
N -2.9038 -1.7841 -0.8713
N -2.2207 -3.8647 -1.7699
H 2.1532 -1.7867 2.4144
C 1.6044 0.2734 0.0386
H -1.0308 1.8004 1.5360
H 2.6927 0.2662 0.1767
H 0.0236 2.5262 -3.0646
H 2.0957 2.0122 -2.5995
C -1.9557 -2.6931 -1.2483
Si 0.9246 0.2987 1.8222
C -0.5407 -2.4248 -1.1578
SMILES: CNc1nsnc1OC[C@@H]([C@@](C)(O)NC)[Si](C)(C)C

33
C11H15N5O2
C -1.3463 2.0012 0.3048
O 2.3729 0.2125 2.1440
C 3.3307 -2.3931 0.6656
H 1.6831 -1.1940 -1.9240
H 0.3546 -0.3554 -2.7562
H 2.4365 -2.9325 0.3604
C -4.1667 0.6548 -1.1850
N 0.1774 -0.3165 -0.6908
N 3.1921 -0.9887 0.2736
H 4.1820 -2.8206 0.1406
H -1.3045 -1.5405 -1.4990
C -1.1324 1.2062 1.5735
H -5.0034 -0.0190 -1.2424
H 1.2388 1.3042 3.4940
C -2.8093 2.1626 -1.6883
C 0.8651 -0.0525 0.5111
H 4.0616 -0.4915 0.4061
N -2.4696 1.6366 -0.4848
C 1.2159 0.8065 2.5417
C 2.1482 -0.3114 0.8908
H 1.6082 0.5740 -1.9166
H -2.2430 2.9536 -2.1453
O -0.6620 2.9194 -0.0547
H -1.8793 0.4199 1.6430
C -0.6731 -1.4974 -0.6121
H -0.0866 -2.4244 -0.5515
H -1.2834 1.8957 2.4051
N -3.3491 0.6503 -0.1567
N -3.8763 1.5678 -2.1622
H -1.3188 -1.4352 0.2611
C 0.2585 0.6686 1.5978
H 3.4697 -2.5289 1.7412
C 1.0085 -0.3326 -1.8848
SMILES: CNc1occ(CC(=O)n2cncn2)c1N(C)C

43
C17H20N4O2
O -0.6552 -1.7823 4.0284
C 0.1020 -0.5862 -0.1407
H 0.6761 -1.4050 -5.5399
H 0.3400 -2.9886 -4.8449
C -0.3722 1.5638 0.9143
C 0.7853 -2.0128 -4.6452
H 0.2391 -0.3947 -3.5547
H -1.1660 2.4073 4.1404
H -2.0397 1.4723 6.0073
H -0.1114 3.3251 -0.2749
H 2.7480 -2.7380 -2.1096
C -0.2325 0.1983 1.0015
C -0.9916 1.7257 -2.6490
H 2.6377 -1.0025 -2.3972
N -1.2527 -0.4458 5.7910
H -1.9551 1.2937 -0.9566
C -0.7151 2.3412 2.0705
H -0.1502 -2.6588 2.2041
C -0.8970 -0.5348 4.4695
H 0.8837 2.2019 -4.8794
H -0.2934 1.3861 6.3024
C -0.7793 0.3694 3.4338
N 0.1167 2.1018 -3.1716
N 0.0558 -1.3934 -3.5360
N -1.2642 1.9232 -1.3271
H 0.7634 1.9159 -0.8676
H -1.4429 0.7271 7.4822
O 0.1072 1.7429 -4.5548
H 2.9010 -1.4457 -4.6691
C -0.4379 -0.4304 2.2755
C 0.3657 -1.2296 -1.1314
H -0.8109 3.4114 1.9481
H -0.8656 -1.1927 6.3438
C -1.2434 0.8582 6.4229
C 2.2569 -2.1829 -4.1937
C -0.9140 1.7813 3.2980
H 0.3578 -2.9898 -2.2509
H 2.6380 -3.1685 -4.4561
C -0.1726 2.2450 -0.4107
H -1.7638 1.2438 -3.2398
C 2.2167 -1.9699 -2.6687
C -0.3711 -1.7257 2.6841
C 0.7070 -1.9572 -2.3483
SMILES: CNc1occ2c(C#C[C@@H]3CCCN3)c(CN/C=N/O)ccc12